Conformers, computed (isolated molecules, atoms numbered as in the SMILES, hydrogens last, machine-learned potential, ±0.4 kJ/mol):

N#CO/N=C\OB(O)c1cnncn1:

conformer: shape, ΔE (kJ/mol)
- 1: C2-O3-N4-C5 -179°; N4-C5-O6-B7 179°; C5-O6-B7-O8 -1°; O6-B7-O8-H16 -180°; O6-B7-C9-C10 -1°, 0.0
- 2: C2-O3-N4-C5 -173°; N4-C5-O6-B7 64°; C5-O6-B7-O8 11°; O6-B7-O8-H16 179°; O6-B7-C9-C10 2°, 7.8
- 3: C2-O3-N4-C5 175°; N4-C5-O6-B7 -55°; C5-O6-B7-O8 156°; O6-B7-O8-H16 -6°; O6-B7-C9-C10 168°, 15.7
- 4: C2-O3-N4-C5 178°; N4-C5-O6-B7 59°; C5-O6-B7-O8 8°; O6-B7-O8-H16 -8°; O6-B7-C9-C10 -178°, 27.8

COC(=O)[C@@](CC1(C=O)CC1)(C(=O)CNN)c1nnn(P(C)C)n1:

- 1: C1-O2-C3-O4 2°; O2-C3-C5-C6 59°; C3-C5-C6-C7 22°; C5-C6-C7-C8 -93°; C6-C7-C8-O9 165°, 0.0
- 2: C1-O2-C3-O4 0°; O2-C3-C5-C6 58°; C3-C5-C6-C7 28°; C5-C6-C7-C8 -94°; C6-C7-C8-O9 164°, 0.5
- 3: C1-O2-C3-O4 -6°; O2-C3-C5-C6 123°; C3-C5-C6-C7 155°; C5-C6-C7-C8 62°; C6-C7-C8-O9 -178°; hydrogen bond N16-H···N24 2.27 Å, 6.7
- 4: C1-O2-C3-O4 -5°; O2-C3-C5-C6 62°; C3-C5-C6-C7 -116°; C5-C6-C7-C8 -85°; C6-C7-C8-O9 175°, 8.0
- 5: C1-O2-C3-O4 2°; O2-C3-C5-C6 174°; C3-C5-C6-C7 -82°; C5-C6-C7-C8 -79°; C6-C7-C8-O9 155°, 16.1